## Calculated conformers of C=CO[C@H](/C=C\S(C)(=O)=O)OC(F)(F)F (gas phase, atoms numbered as in the SMILES, hydrogens last, from a machine-learned potential, ±0.1 kcal/mol)

{"conformer": "1", "shape": "C1-C2-O3-C4 -168°; C2-O3-C4-C5 -146°; O3-C4-C5-C6 68°; C5-C6-S7-C8 -91°; O3-C4-O11-C12 -98°", "delta_e_kcal_per_mol": 0.00}
{"conformer": "2", "shape": "C1-C2-O3-C4 -159°; C2-O3-C4-C5 -158°; O3-C4-C5-C6 68°; C5-C6-S7-C8 -90°; O3-C4-O11-C12 -126°", "delta_e_kcal_per_mol": 0.14}
{"conformer": "3", "shape": "C1-C2-O3-C4 -162°; C2-O3-C4-C5 -166°; O3-C4-C5-C6 126°; C5-C6-S7-C8 108°; O3-C4-O11-C12 -134°", "delta_e_kcal_per_mol": 0.31}
{"conformer": "4", "shape": "C1-C2-O3-C4 -1°; C2-O3-C4-C5 -165°; O3-C4-C5-C6 109°; C5-C6-S7-C8 -84°; O3-C4-O11-C12 -156°", "delta_e_kcal_per_mol": 1.41}